**Proton affinities, calculated (isolated molecules, 298.15 K, machine-learned potential, ±0.02 eV)**

**NCCCc1cccc(Cc2ccccc2)c1**

ion formed: atom; proton affinity (eV)
- [NH3+]CCCc1cccc(Cc2ccccc2)c1: N; 10.325

**NCCCc1cccc(Cl)c1**

- [NH3+]CCCc1cccc(Cl)c1: N; 9.742

**NCCCc1cccc(O)c1**

- [NH3+]CCCc1cccc(O)c1: N; 9.905
- NCCCc1cccc([OH2+])c1: O; 7.974

**NCCCc1cccc(S)c1**

- [NH3+]CCCc1cccc(S)c1: N; 9.851
- NCCCc1cccc([SH2+])c1: S; 8.435

**NCCCc1cccc([N+](=O)[O-])c1**

- [NH3+]CCCc1cccc([N+](=O)[O-])c1: N; 9.528

**NCCc1cccc(-c2ccccc2)c1**

- [NH3+]CCc1cccc(-c2ccccc2)c1: N; 9.744